Bond dissociation enthalpies (calculated, gas phase, 298.15 K, ±0.5 kcal/mol)

CN(C)c1cc(F)n[nH]1

bond: radicals formed; bond dissociation enthalpy (kcal/mol)
C-N: [CH3] + C[N]c1cc(F)n[nH]1; 66.1
C-N: C[N]C + Fc1c[c][nH]n1; 102.1
C-F: CN(C)c1c[c]n[nH]1 + [F]; 129.5
C-H: [CH2]N(C)c1cc(F)n[nH]1 + [H]; 92.7
C-H: CN(C)c1[c]c(F)n[nH]1 + [H]; 121.9
N-H: CN(C)C1=CC(F)=N[N]1 + [H]; 86.5

C=Cc1c[nH]c(C2CC2)n1

C-C: [CH]=C + [c]1c[nH]c(C2CC2)n1; 122.9
C-C: C=Cc1c[nH][c]n1 + [CH]1CC1; 119.6
C-H: [CH]=Cc1c[nH]c(C2CC2)n1 + [H]; 112.4
C-H: C=[C]c1c[nH]c(C2CC2)n1 + [H]; 106.8
C-H: C=Cc1[c][nH]c(C2CC2)n1 + [H]; 120.2
N-H: C=CC1=C[N]C(C2CC2)=N1 + [H]; 86.5
C-H: C=Cc1c[nH]c([C]2CC2)n1 + [H]; 100.0
C-H: C=Cc1c[nH]c(C2[CH]C2)n1 + [H]; 110.0

C#CCOc1cccc(NC(C)=O)c1

C-C: [C]#C + [CH2]Oc1cccc(NC(C)=O)c1; 119.8
C-O: C#C[CH2] + CC(=O)Nc1cccc([O])c1; 52.9
C-O: C#CC[O] + CC(=O)Nc1c[c]ccc1; 102.5
C-N: C#CCOc1c[c]ccc1 + CC([NH])=O; 110.0
C-N: C#CCOc1cccc([NH])c1 + C[C]=O; 82.9
C-C: C#CCOc1cccc(N[C]=O)c1 + [CH3]; 87.8
C-H: [C]#CCOc1cccc(NC(C)=O)c1 + [H]; 133.4
C-H: C#C[CH]Oc1cccc(NC(C)=O)c1 + [H]; 86.3
C-H: C#CCOc1[c]ccc(NC(C)=O)c1 + [H]; 114.1
C-H: C#CCOc1c[c]cc(NC(C)=O)c1 + [H]; 112.9
C-H: C#CCOc1cc[c]c(NC(C)=O)c1 + [H]; 114.0
N-H: C#CCOc1cccc([N]C(C)=O)c1 + [H]; 95.6
C-H: C#CCOc1cccc(NC([CH2])=O)c1 + [H]; 98.5
C-H: C#CCOc1[c]c(NC(C)=O)ccc1 + [H]; 112.3

CP(C)Cc1cccc(S)c1

C-P: [CH3] + C[P]Cc1cccc(S)c1; 74.6
C-P: C[P]C + [CH2]c1cccc(S)c1; 62.5
C-C: [CH2]P(C)C + Sc1c[c]ccc1; 99.2
C-S: CP(C)Cc1c[c]ccc1 + [SH]; 87.8
C-H: [CH2]P(C)Cc1cccc(S)c1 + [H]; 97.5
C-H: CP(C)[CH]c1cccc(S)c1 + [H]; 87.8
C-H: CP(C)Cc1[c]ccc(S)c1 + [H]; 113.1
C-H: CP(C)Cc1c[c]cc(S)c1 + [H]; 112.5
C-H: CP(C)Cc1cc[c]c(S)c1 + [H]; 113.2
S-H: CP(C)Cc1cccc([S])c1 + [H]; 80.4
C-H: CP(C)Cc1[c]c(S)ccc1 + [H]; 112.5

COC(=O)CCN[N+](=O)[O-]

C-O: [CH3] + [O]C(=O)CCN[N+](=O)[O-]; 90.5
C-O: C[O] + O=[C]CCN[N+](=O)[O-]; 102.2
C-C: CO[C]=O + [CH2]CN[N+](=O)[O-]; 96.9
C-C: [CH2]C(=O)OC + [CH2]N[N+](=O)[O-]; 82.9
C-N: [CH2]CC(=O)OC + [NH][N+](=O)[O-]; 93.4
C-H: [CH2]OC(=O)CCN[N+](=O)[O-] + [H]; 100.0
C-H: COC(=O)[CH]CN[N+](=O)[O-] + [H]; 96.7
C-H: COC(=O)C[CH]N[N+](=O)[O-] + [H]; 94.9
N-H: COC(=O)CC[N][N+](=O)[O-] + [H]; 103.2
N-N: COC(=O)CC[NH] + O=[N+][O-]; 52.8

O=C1CC(S)CN1Br

C-S: O=C1C[CH]CN1Br + [SH]; 72.7
Br-N: O=C1CC(S)C[N]1 + [Br]; 54.7
C-H: O=C1[CH]C(S)CN1Br + [H]; 94.6
C-H: O=C1C[C](S)CN1Br + [H]; 93.2
S-H: O=C1CC([S])CN1Br + [H]; 87.8
C-H: O=C1CC(S)[CH]N1Br + [H]; 93.1

C#CCc1ccc(-c2ccc(N)cc2)s1

C-C: [C]#C + [CH2]c1ccc(-c2ccc(N)cc2)s1; 106.9
C-C: C#C[CH2] + Nc1ccc(-c2cc[c]s2)cc1; 95.3
C-C: C#CCc1cc[c]s1 + Nc1cc[c]cc1; 125.0
C-N: C#CCc1ccc(-c2cc[c]cc2)s1 + [NH2]; 104.5
C-H: [C]#CCc1ccc(-c2ccc(N)cc2)s1 + [H]; 133.4
C-H: C#C[CH]c1ccc(-c2ccc(N)cc2)s1 + [H]; 76.0
C-H: C#CCc1[c]cc(-c2ccc(N)cc2)s1 + [H]; 115.7
C-H: C#CCc1c[c]c(-c2ccc(N)cc2)s1 + [H]; 114.9
C-H: C#CCc1ccc(-c2[c]cc(N)cc2)s1 + [H]; 112.5
C-H: C#CCc1ccc(-c2c[c]c(N)cc2)s1 + [H]; 113.2
N-H: C#CCc1ccc(-c2ccc([NH])cc2)s1 + [H]; 88.5